Conformers (computed, isolated molecules, atoms numbered as in the SMILES, hydrogens last, ±0.1 kcal/mol):

CO[C@H]1CC[C@H](N)[C@@H]1NO

conformer: shape, relative energy (kcal/mol)
- 1: C1-O2-C3-C4 174°; C5-C6-N7-H20 170°; C6-C8-N9-O10 51°; C8-N9-O10-H24 126°, 0.00
- 2: C1-O2-C3-C4 73°; C5-C6-N7-H20 -179°; C6-C8-N9-O10 -69°; C8-N9-O10-H24 80°; hydrogen bond O10-H···N7 2.04 Å, 0.02
- 3: C1-O2-C3-C4 74°; C5-C6-N7-H20 80°; C6-C8-N9-O10 81°; C8-N9-O10-H24 -129°, 0.20
- 4: C1-O2-C3-C4 70°; C5-C6-N7-H20 -45°; C6-C8-N9-O10 -53°; C8-N9-O10-H24 -131°; hydrogen bond N7-H···O10 2.28 Å, 0.69
- 5: C1-O2-C3-C4 164°; C5-C6-N7-H20 45°; C6-C8-N9-O10 162°; C8-N9-O10-H24 129°, 0.92

CO[C@H]1CC[C@@H](N)[C@H]1NO

- 1: C1-O2-C3-C4 82°; C5-C6-N7-H20 -180°; C6-C8-N9-O10 -177°; C8-N9-O10-H24 127°, 0.00
- 2: C1-O2-C3-C4 166°; C5-C6-N7-H20 -162°; C6-C8-N9-O10 -165°; C8-N9-O10-H24 -99°, 0.76
- 3: C1-O2-C3-C4 171°; C5-C6-N7-H20 41°; C6-C8-N9-O10 54°; C8-N9-O10-H24 105°, 1.14
- 4: C1-O2-C3-C4 169°; C5-C6-N7-H20 62°; C6-C8-N9-O10 -99°; C8-N9-O10-H24 130°; hydrogen bond N9-H···O2 2.24 Å, 1.37
- 5: C1-O2-C3-C4 68°; C5-C6-N7-H20 61°; C6-C8-N9-O10 -94°; C8-N9-O10-H24 133°; hydrogen bond N9-H···O2 2.18 Å, 1.64

CO[C@H]1CC[C@@H](N)[C@@H]1NO

- 1: C1-O2-C3-C4 169°; C5-C6-N7-H20 -66°; C6-C8-N9-O10 163°; C8-N9-O10-H24 129°, 0.00
- 2: C1-O2-C3-C4 173°; C5-C6-N7-H20 -73°; C6-C8-N9-O10 -57°; C8-N9-O10-H24 -130°, 0.45
- 3: C1-O2-C3-C4 74°; C5-C6-N7-H20 167°; C6-C8-N9-O10 -71°; C8-N9-O10-H24 128°, 0.77
- 4: C1-O2-C3-C4 75°; C5-C6-N7-H20 173°; C6-C8-N9-O10 -70°; C8-N9-O10-H24 128°, 0.86
- 5: C1-O2-C3-C4 73°; C5-C6-N7-H20 -65°; C6-C8-N9-O10 80°; C8-N9-O10-H24 -71°; hydrogen bond O10-H···N7 2.19 Å, 1.11

C/N=C(/C)C[C@H]1CO1

- 1: N2-C3-C5-C6 90°; C3-C5-C6-C7 -20°, 0.00
- 2: N2-C3-C5-C6 -94°; C3-C5-C6-C7 -146°, 0.38
- 3: N2-C3-C5-C6 97°; C3-C5-C6-C7 -150°, 0.57
- 4: N2-C3-C5-C6 -93°; C3-C5-C6-C7 107°, 1.03

C/N=C(\C)C[C@H]1CO1

- 1: N2-C3-C5-C6 -114°; C3-C5-C6-C7 -150°, 0.00
- 2: N2-C3-C5-C6 100°; C3-C5-C6-C7 -39°, 0.34
- 3: N2-C3-C5-C6 0°; C3-C5-C6-C7 96°, 0.40
- 4: N2-C3-C5-C6 108°; C3-C5-C6-C7 95°, 1.08

CC(=O)N/C=C\CCCl

- 1: C1-C2-N4-C5 -170°; C2-N4-C5-C6 -174°; C5-C6-C7-C8 -97°; C6-C7-C8-Cl9 70°, 0.00
- 2: C1-C2-N4-C5 178°; C2-N4-C5-C6 179°; C5-C6-C7-C8 91°; C6-C7-C8-Cl9 -179°, 0.92
- 3: C1-C2-N4-C5 178°; C2-N4-C5-C6 -179°; C5-C6-C7-C8 -114°; C6-C7-C8-Cl9 -65°, 1.89
- 4: C1-C2-N4-C5 4°; C2-N4-C5-C6 -172°; C5-C6-C7-C8 -98°; C6-C7-C8-Cl9 68°, 1.96
- 5: C1-C2-N4-C5 0°; C2-N4-C5-C6 -178°; C5-C6-C7-C8 -93°; C6-C7-C8-Cl9 -179°, 2.40